## Computed tautomers (isolated molecules, 298.15 K, ±2 kJ/mol)

{"tautomer_a": "NCCOC(=O)C=C(O)O", "tautomer_b": "NCCOC(=O)CC(=O)O", "delta_h_a_to_b_kj_per_mol": -37, "delta_g_a_to_b_kj_per_mol": -35}
{"tautomer_a": "NCCOC(O)=CC(=O)O", "tautomer_b": "NCCOC(=O)CC(=O)O", "delta_h_a_to_b_kj_per_mol": -43, "delta_g_a_to_b_kj_per_mol": -41}
{"tautomer_a": "C=CCC=C(O)OC=C", "tautomer_b": "C=CCCC(=O)OC=C", "delta_h_a_to_b_kj_per_mol": -105, "delta_g_a_to_b_kj_per_mol": -104}
{"tautomer_a": "C=Cc1nc2c([nH]1)CC(=O)C=C2", "tautomer_b": "C=Cc1nc2ccc(O)cc2[nH]1", "delta_h_a_to_b_kj_per_mol": -52, "delta_g_a_to_b_kj_per_mol": -50}
{"tautomer_a": "C=Cc1nc2c([nH]1)=CC(=O)CC=2", "tautomer_b": "C=Cc1nc2ccc(O)cc2[nH]1", "delta_h_a_to_b_kj_per_mol": -82, "delta_g_a_to_b_kj_per_mol": -79}
{"tautomer_a": "C=CC1=NC2=CC=C(O)CC2=N1", "tautomer_b": "C=Cc1nc2ccc(O)cc2[nH]1", "delta_h_a_to_b_kj_per_mol": -114, "delta_g_a_to_b_kj_per_mol": -114}
{"tautomer_a": "CC=C1N=c2ccc(O)cc2=N1", "tautomer_b": "C=Cc1nc2ccc(O)cc2[nH]1", "delta_h_a_to_b_kj_per_mol": -80, "delta_g_a_to_b_kj_per_mol": -80}